Calculated conformers of CP(C)[C@H]1[C@@H]2[C@@H](CC(=O)O)[C@@H]21 (gas phase, atoms numbered as in the SMILES, hydrogens last, from a machine-learned potential, ±0.4 kJ/mol)

| conformer | shape | ΔE (kJ/mol) |
| --- | --- | --- |
| 1 | C1-P2-C4-C5 -165°; C5-C6-C7-C8 -90°; C6-C7-C8-O9 -5°; C7-C8-O10-H23 179° | 0.0 |
| 2 | C1-P2-C4-C5 -164°; C5-C6-C7-C8 -80°; C6-C7-C8-O9 114°; C7-C8-O10-H23 178° | 0.9 |
| 3 | C1-P2-C4-C5 -162°; C5-C6-C7-C8 37°; C6-C7-C8-O9 86°; C7-C8-O10-H23 178° | 2.5 |
| 4 | C1-P2-C4-C5 75°; C5-C6-C7-C8 -87°; C6-C7-C8-O9 -5°; C7-C8-O10-H23 179° | 7.5 |
| 5 | C1-P2-C4-C5 -45°; C5-C6-C7-C8 -89°; C6-C7-C8-O9 -11°; C7-C8-O10-H23 178° | 7.9 |